**Reaction enthalpies from bond strengths, computed (gas phase, 298.15 K, bond dissociation enthalpies in kJ/mol, machine-learned potential, ±3 kJ/mol)**

Cc1cccc(C(=O)OCC(C)(C)C)c1 + hydrogen fluoride (F) → CC(C)(C)COC(=O)c1cccc(F)c1 + methane (C)
Broken: C-C in Cc1cccc(C(=O)OCC(C)(C)C)c1 433.1, F-H in hydrogen fluoride (F) 570.3
Formed: C-F in CC(C)(C)COC(=O)c1cccc(F)c1 528.6, C-H in methane (C) 438.0
ΔH = 1003.4 - 966.6 = 36.8 kJ/mol

Cc1cccc(C(=O)OCC(C)C)c1 + hydrogen chloride (Cl) → CC(C)COC(=O)c1cccc(CCl)c1 + hydrogen ([H][H])
Broken: C-H in Cc1cccc(C(=O)OCC(C)C)c1 376.0, Cl-H in hydrogen chloride (Cl) 431.1
Formed: C-Cl in CC(C)COC(=O)c1cccc(CCl)c1 299.5, H-H in hydrogen ([H][H]) 435.4
ΔH = 807.1 - 734.9 = 72.2 kJ/mol